A relaxed molecule: computed positions (nm); atoms in no particular order

atom,x (nm),y (nm),z (nm)
C1,-0.0283,0.3553,0.0176
C2,-0.0087,-0.3333,-0.0038
H3,0.1031,-0.5622,-0.0461
N4,0.1730,-0.4906,-0.0355
H5,-0.1938,0.1742,-0.1650
H6,-0.1267,0.0117,0.1699
C7,0.0046,0.1236,0.0492
H8,-0.0765,-0.4017,-0.0533
H9,0.2314,-0.0889,0.1720
H10,-0.1589,-0.1843,0.0262
C11,-0.0195,0.0141,0.1500
H12,-0.0210,0.4410,0.0842
H13,-0.0816,0.2721,-0.2640
H14,0.0282,0.0447,0.2433
C15,-0.0548,-0.2102,0.0410
O16,-0.2891,0.3795,-0.0030
S17,-0.1716,0.3940,-0.0836
H18,0.0584,0.3476,-0.0474
C19,0.2106,-0.2796,0.0779
O20,-0.1397,0.5201,-0.1439
H21,0.0929,0.0225,-0.0808
C22,0.1248,-0.3697,0.0144
C23,0.0299,-0.1202,0.1052
N24,0.0609,0.1174,-0.0639
H25,0.2547,-0.5256,0.0116
C26,0.1633,-0.1571,0.1226
O27,-0.0458,0.2404,0.0970
C28,-0.1757,0.2713,-0.2100
H29,-0.2585,0.3001,-0.2743
H30,0.3145,-0.3060,0.0925

Bonds of each atom but hydrogen, with their lengths:
C1: H12 0.1088, S17 0.1796, H18 0.1086, O27 0.1408
C2: H8 0.1083, C15 0.1389, C22 0.1396
N4: H3 0.1006, C22 0.1394, H25 0.1006
C7: C11 0.1508, N24 0.1265, O27 0.1359
C11: H6 0.1091, C7 0.1508, H14 0.1092, C23 0.1499
C15: C2 0.1389, H10 0.1083, C23 0.1393
O16: S17 0.1432
S17: C1 0.1796, O16 0.1432, O20 0.1434, C28 0.1762
C19: C22 0.1397, C26 0.1387, H30 0.1082
O20: S17 0.1434
C22: C2 0.1396, N4 0.1394, C19 0.1397
C23: C11 0.1499, C15 0.1393, C26 0.1395
N24: C7 0.1265, H21 0.1016
C26: H9 0.1083, C19 0.1387, C23 0.1395
O27: C1 0.1408, C7 0.1359
C28: H5 0.1085, H13 0.1085, S17 0.1762, H29 0.1087

Double bonds: C7=N24, O16=S17, S17=O20
Aromatic bonds: C2:C15, C2:C22, C15:C23, C19:C22, C19:C26, C23:C26

SMILES: CS(=O)(=O)COC(=N)Cc1ccc(N)cc1

Atoms in the order of the SMILES: C28, S17, O20, O16, C1, O27, C7, N24, C11, C23, C15, C2, C22, N4, C19, C26